Computed proton affinities (gas phase, 298.15 K, from a machine-learned potential, ±2 kJ/mol)

ON=CC1CNCN1

ion formed,atom,proton affinity (kJ/mol)
ON=CC1CNC[NH2+]1,N,951
ON=CC1C[NH2+]CN1,N,939
O[NH+]=CC1CNCN1,N,911

C#CC1CCC(C#N)N1

ion formed,atom,proton affinity (kJ/mol)
C#CC1CCC(C#N)[NH2+]1,N,881
C#CC1CCC(C#[NH+])N1,N,812

C=CC(=O)OCC#CC

ion formed,atom,proton affinity (kJ/mol)
C=CC(=[OH+])OCC#CC,O,850
C=CC(=O)[OH+]CC#CC,O,763

CSCC#CCS

ion formed,atom,proton affinity (kJ/mol)
C[SH+]CC#CCS,S,840
CSCC#CC[SH2+],S,788

N#CC1C=CC=CC=C1

ion formed,atom,proton affinity (kJ/mol)
[NH+]#CC1C=CC=CC=C1,N,814

methoxycyclobutane, COC1CCC1

ion formed,atom,proton affinity (kJ/mol)
C[OH+]C1CCC1,O,819